## Conformers, calculated (isolated molecules, atoms numbered as in the SMILES, hydrogens last, ±0.1 kcal/mol)

### CC(C)[C@@H]1CC[C@@H](O[C@H](c2ccno2)C(C)(C)C)C1

conformer	shape	energy above the lowest (kcal/mol)
1	C1-C2-C4-C5 177°; C6-C7-O8-C9 -177°; C7-O8-C9-C10 -99°; O8-C9-C10-C11 -40°; O8-C9-C15-C16 -64°	0.00
2	C1-C2-C4-C5 179°; C6-C7-O8-C9 -178°; C7-O8-C9-C10 -99°; O8-C9-C10-C11 -38°; O8-C9-C15-C16 -64°	0.03
3	C1-C2-C4-C5 64°; C6-C7-O8-C9 -81°; C7-O8-C9-C10 -78°; O8-C9-C10-C11 -32°; O8-C9-C15-C16 177°	0.98
4	C1-C2-C4-C5 -61°; C6-C7-O8-C9 -82°; C7-O8-C9-C10 -70°; O8-C9-C10-C11 135°; O8-C9-C15-C16 178°	1.08
5	C1-C2-C4-C5 -55°; C6-C7-O8-C9 -171°; C7-O8-C9-C10 -98°; O8-C9-C10-C11 -36°; O8-C9-C15-C16 -64°	1.72

### CC(C)[C@@H]1CC[C@H](O[C@@H](c2ccno2)C(C)(C)C)C1

conformer	shape	energy above the lowest (kcal/mol)
1	C1-C2-C4-C5 60°; C6-C7-O8-C9 83°; C7-O8-C9-C10 77°; O8-C9-C10-C11 32°; O8-C9-C15-C16 -176°	0.00
2	C1-C2-C4-C5 -55°; C6-C7-O8-C9 -180°; C7-O8-C9-C10 108°; O8-C9-C10-C11 32°; O8-C9-C15-C16 -56°	0.15
3	C1-C2-C4-C5 -59°; C6-C7-O8-C9 73°; C7-O8-C9-C10 74°; O8-C9-C10-C11 33°; O8-C9-C15-C16 -56°	0.32
4	C1-C2-C4-C5 -61°; C6-C7-O8-C9 170°; C7-O8-C9-C10 84°; O8-C9-C10-C11 42°; O8-C9-C15-C16 -56°	0.56
5	C1-C2-C4-C5 -175°; C6-C7-O8-C9 176°; C7-O8-C9-C10 90°; O8-C9-C10-C11 39°; O8-C9-C15-C16 -177°	1.64

### CC(C)[C@@H]1CC[C@H](O[C@H](c2ccno2)C(C)(C)C)C1

conformer	shape	energy above the lowest (kcal/mol)
1	C1-C2-C4-C5 175°; C6-C7-O8-C9 166°; C7-O8-C9-C10 -74°; O8-C9-C10-C11 -35°; O8-C9-C15-C16 56°	0.00
2	C1-C2-C4-C5 174°; C6-C7-O8-C9 71°; C7-O8-C9-C10 -90°; O8-C9-C10-C11 -38°; O8-C9-C15-C16 -64°	0.74
3	C1-C2-C4-C5 177°; C6-C7-O8-C9 176°; C7-O8-C9-C10 -61°; O8-C9-C10-C11 130°; O8-C9-C15-C16 57°	1.21
4	C1-C2-C4-C5 176°; C6-C7-O8-C9 87°; C7-O8-C9-C10 -68°; O8-C9-C10-C11 126°; O8-C9-C15-C16 177°	1.55

### O=C(/C=C/c1ccco1)OCB(O)O

conformer	shape	energy above the lowest (kcal/mol)
1	O1-C2-C3-C4 1°; C3-C4-C5-C6 -180°; O1-C2-O10-C11 -5°; C2-O10-C11-B12 73°; O10-C11-B12-O13 129°; hydrogen bond O14-H···O1 1.87 Å	0.00
2	O1-C2-C3-C4 1°; C3-C4-C5-C6 -179°; O1-C2-O10-C11 4°; C2-O10-C11-B12 -75°; O10-C11-B12-O13 57°; hydrogen bond O13-H···O1 1.90 Å	3.16
3	O1-C2-C3-C4 2°; C3-C4-C5-C6 3°; O1-C2-O10-C11 0°; C2-O10-C11-B12 50°; O10-C11-B12-O13 40°	6.03

### O=C(/C=C\c1ccco1)OCB(O)O

conformer	shape	energy above the lowest (kcal/mol)
1	O1-C2-C3-C4 -70°; C3-C4-C5-C6 170°; O1-C2-O10-C11 -2°; C2-O10-C11-B12 77°; O10-C11-B12-O13 175°	0.00
2	O1-C2-C3-C4 72°; C3-C4-C5-C6 -167°; O1-C2-O10-C11 1°; C2-O10-C11-B12 -79°; O10-C11-B12-O13 -4°	2.57
3	O1-C2-C3-C4 118°; C3-C4-C5-C6 172°; O1-C2-O10-C11 -6°; C2-O10-C11-B12 -73°; O10-C11-B12-O13 73°; hydrogen bond O13-H···O1 2.00 Å	2.69
4	O1-C2-C3-C4 175°; C3-C4-C5-C6 -9°; O1-C2-O10-C11 2°; C2-O10-C11-B12 -49°; O10-C11-B12-O13 145°	4.18
5	O1-C2-C3-C4 27°; C3-C4-C5-C6 -171°; O1-C2-O10-C11 -2°; C2-O10-C11-B12 71°; O10-C11-B12-O13 -160°	4.97

### CO[C@@H](O)c1cccc(C(F)F)c1

conformer	shape	energy above the lowest (kcal/mol)
1	C1-O2-C3-O4 66°; O2-C3-O4-H18 70°; O2-C3-C5-C6 15°; C8-C9-C10-F11 -39°	0.00
2	C1-O2-C3-O4 64°; O2-C3-O4-H18 71°; O2-C3-C5-C6 -179°; C8-C9-C10-F11 15°	0.04
3	C1-O2-C3-O4 -65°; O2-C3-O4-H18 -59°; O2-C3-C5-C6 58°; C8-C9-C10-F11 -21°	0.73
4	C1-O2-C3-O4 -65°; O2-C3-O4-H18 -60°; O2-C3-C5-C6 -127°; C8-C9-C10-F11 -31°	0.83
5	C1-O2-C3-O4 172°; O2-C3-O4-H18 -49°; O2-C3-C5-C6 -62°; C8-C9-C10-F11 150°	2.00